Relaxed molecules, calculated positions (Å). Atoms in the order of the SMILES, hydrogens last

atom x y z
N1 -4.759 1.914 1.210
C2 -3.460 1.589 0.867
C3 -2.787 2.300 -0.132
C4 -1.508 1.939 -0.509
C5 -0.863 0.849 0.086
C6 0.482 0.480 -0.347
O7 1.079 1.373 -1.115
C8 1.108 -0.703 -0.016
C9 2.417 -0.992 -0.485
O10 3.064 -0.198 -1.213
C11 3.067 -2.289 -0.071
C12 3.886 -3.010 -1.137
O13 3.979 -4.206 -1.149
O14 4.527 -2.236 -2.013
C15 -1.540 0.142 1.085
C16 -2.816 0.504 1.473
H17 -5.070 1.602 2.113
H18 -5.052 2.851 0.994
H19 -3.277 3.137 -0.611
H20 -0.996 2.497 -1.278
H21 1.968 0.996 -1.346
H22 0.594 -1.439 0.577
H23 2.341 -2.993 0.323
H24 3.766 -2.049 0.736
H25 4.239 -1.312 -1.874
H26 -1.063 -0.690 1.583
H27 -3.323 -0.053 2.251

Bonds of each atom but hydrogen, with their lengths:
N1: C2 1.382, H17 1.005, H18 1.005
C2: N1 1.382, C3 1.399, C16 1.400
C3: C2 1.399, C4 1.381, H19 1.082
C4: C3 1.381, C5 1.399, H20 1.079
C5: C4 1.399, C6 1.460, C15 1.399
C6: C5 1.460, O7 1.320, C8 1.379
O7: C6 1.320, H21 0.993
C8: C6 1.379, C9 1.420, H22 1.076
C9: C8 1.420, O10 1.257, C11 1.509
O10: C9 1.257
C11: C9 1.509, C12 1.525, H23 1.085, H24 1.094
C12: C11 1.525, O13 1.200, O14 1.333
O13: C12 1.200
O14: C12 1.333, H25 0.978
C15: C5 1.399, C16 1.382, H26 1.081
C16: C2 1.400, C15 1.382, H27 1.083

Double bonds: C6=C8, C9=O10, C12=O13
Aromatic bonds: C2:C3, C2:C16, C3:C4, C4:C5, C5:C15, C15:C16

C6=C8 Z: O7 and C9 on the same side

SMILES: Nc1ccc(/C(O)=C/C(=O)CC(=O)O)cc1


atom x y z
C1 -2.374 -0.544 0.101
C2 -1.466 -0.722 -1.105
N3 -0.390 0.259 -1.155
C4 -0.656 1.505 -1.616
O5 -1.743 1.878 -2.013
C6 0.917 -0.101 -0.682
N7 0.939 -0.349 0.747
C8 2.195 -0.974 1.123
C9 0.737 0.879 1.496
H10 -1.809 -0.667 1.022
H11 -3.172 -1.285 0.079
H12 -2.827 0.445 0.083
H13 -1.000 -1.707 -1.090
H14 -2.042 -0.622 -2.024
H15 0.227 2.161 -1.600
H16 1.610 0.706 -0.969
H17 1.244 -1.018 -1.178
H18 2.186 -1.188 2.190
H19 3.065 -0.334 0.908
H20 2.315 -1.912 0.584
H21 -0.209 1.336 1.215
H22 0.706 0.650 2.560
H23 1.545 1.607 1.320

Bonds of each atom but hydrogen, with their lengths:
C1: C2 1.520, H10 1.087, H11 1.089, H12 1.088
C2: C1 1.520, N3 1.457, H13 1.090, H14 1.089
N3: C2 1.457, C4 1.355, C6 1.436
C4: N3 1.355, O5 1.216, H15 1.100
O5: C4 1.216
C6: N3 1.436, N7 1.451, H16 1.102, H17 1.093
N7: C6 1.451, C8 1.452, C9 1.453
C8: N7 1.452, H18 1.088, H19 1.101, H20 1.088
C9: N7 1.453, H21 1.088, H22 1.089, H23 1.102

Double bond: C4=O5

SMILES: CCN(C=O)CN(C)C


atom x y z
C1 2.620 -1.201 0.368
O2 1.527 -0.681 1.101
C3 0.281 -0.836 0.425
C4 -0.804 -0.558 1.422
C5 -1.993 -0.065 1.071
C6 -2.367 0.263 -0.344
C7 -1.319 -0.218 -1.345
C8 0.100 0.032 -0.828
C9 0.323 1.538 -0.660
N10 1.230 1.922 0.269
O11 -0.250 2.335 -1.383
H12 3.482 -1.181 1.026
H13 2.835 -0.600 -0.519
H14 2.423 -2.231 0.062
H15 0.220 -1.883 0.098
H16 -0.575 -0.791 2.454
H17 -2.733 0.119 1.841
H18 -3.336 -0.183 -0.576
H19 -2.495 1.344 -0.438
H20 -1.452 0.290 -2.297
H21 -1.436 -1.290 -1.515
H22 0.813 -0.287 -1.592
H23 1.571 1.255 0.941
H24 1.335 2.909 0.422

Bonds of each atom but hydrogen, with their lengths:
C1: O2 1.415, H12 1.085, H13 1.093, H14 1.092
O2: C1 1.415, C3 1.426
C3: O2 1.426, C4 1.500, C8 1.535, H15 1.099
C4: C3 1.500, C5 1.334, H16 1.082
C5: C4 1.334, C6 1.500, H17 1.084
C6: C5 1.500, C7 1.527, H18 1.092, H19 1.093
C7: C6 1.527, C8 1.531, H20 1.087, H21 1.092
C8: C3 1.535, C7 1.531, C9 1.532, H22 1.093
C9: C8 1.532, N10 1.354, O11 1.219
N10: C9 1.354, H23 1.006, H24 1.004
O11: C9 1.219

Double bonds: C4=C5, C9=O11

SMILES: CO[C@H]1C=CCC[C@H]1C(N)=O


atom x y z
C1 -0.666 -4.084 -0.924
C2 -0.541 -2.587 -0.881
C3 0.532 -1.946 -1.505
C4 0.656 -0.566 -1.467
C5 -0.286 0.215 -0.797
C6 -0.102 1.697 -0.726
C7 -1.262 2.563 -0.190
O8 -2.392 2.790 -0.514
N9 -0.474 3.032 0.837
C10 0.694 2.276 0.480
O11 1.041 1.255 1.411
C12 1.832 1.654 2.416
F13 1.988 0.652 3.254
F14 3.040 2.043 1.993
F15 1.315 2.695 3.087
C16 -1.359 -0.416 -0.177
C17 -1.482 -1.802 -0.223
H18 -1.577 -4.415 -0.432
H19 0.179 -4.558 -0.426
H20 -0.684 -4.445 -1.952
H21 1.273 -2.537 -2.029
H22 1.493 -0.090 -1.962
H23 0.275 2.095 -1.668
H24 -0.631 3.722 1.553
H25 1.579 2.865 0.250
H26 -2.111 0.173 0.331
H27 -2.327 -2.275 0.260

Bonds of each atom but hydrogen, with their lengths:
C1: C2 1.503, H18 1.087, H19 1.089, H20 1.090
C2: C1 1.503, C3 1.397, C17 1.391
C3: C2 1.397, C4 1.386, H21 1.083
C4: C3 1.386, C5 1.395, H22 1.083
C5: C4 1.395, C6 1.495, C16 1.391
C6: C5 1.495, C7 1.544, C10 1.557, H23 1.090
C7: C6 1.544, O8 1.197, N9 1.377
O8: C7 1.197
N9: C7 1.377, C10 1.436, H24 1.007
C10: C6 1.557, N9 1.436, O11 1.425, H25 1.088
O11: C10 1.425, C12 1.340
C12: O11 1.340, F13 1.316, F14 1.338, F15 1.342
F13: C12 1.316
F14: C12 1.338
F15: C12 1.342
C16: C5 1.391, C17 1.392, H26 1.082
C17: C2 1.391, C16 1.392, H27 1.082

Double bond: C7=O8
Aromatic bonds: C2:C3, C2:C17, C3:C4, C4:C5, C5:C16, C16:C17

SMILES: Cc1ccc([C@H]2C(=O)N[C@H]2OC(F)(F)F)cc1


atom x y z
C1 1.062 -2.108 1.097
O2 1.700 -1.280 0.141
C3 1.702 0.076 0.538
C4 0.345 0.713 0.376
N5 0.027 1.633 1.290
C6 -1.155 2.245 1.167
C7 -2.058 1.964 0.153
C8 -1.708 1.006 -0.791
C9 -0.481 0.347 -0.699
Si10 -0.008 -0.919 -1.999
H11 1.577 -2.046 2.058
H12 1.112 -3.125 0.721
H13 0.015 -1.825 1.235
H14 2.423 0.578 -0.109
H15 2.028 0.189 1.574
H16 -1.385 2.987 1.921
H17 -3.002 2.484 0.103
H18 -2.386 0.777 -1.604
H19 -0.186 -2.310 -1.547
H20 1.349 -0.695 -2.527
H21 -0.975 -0.690 -3.098

Bonds of each atom but hydrogen, with their lengths:
C1: O2 1.417, H11 1.092, H12 1.085, H13 1.093
O2: C1 1.417, C3 1.413
C3: O2 1.413, C4 1.508, H14 1.091, H15 1.092
C4: C3 1.508, N5 1.335, C9 1.404
N5: C4 1.335, C6 1.337
C6: N5 1.337, C7 1.387, H16 1.083
C7: C6 1.387, C8 1.390, H17 1.079
C8: C7 1.390, C9 1.396, H18 1.083
C9: C4 1.404, C8 1.396, Si10 1.875
Si10: C9 1.875, H19 1.473, H20 1.473, H21 1.482

Aromatic bonds: C4:N5, C4:C9, N5:C6, C6:C7, C7:C8, C8:C9

SMILES: COCc1ncccc1[SiH3]


atom x y z
C1 -3.038 -0.868 -1.711
S2 -2.985 -2.568 -1.142
O3 -4.341 -2.855 -0.586
C4 -2.028 -2.278 0.434
O5 -2.883 -1.604 1.292
C6 -0.757 -1.554 0.196
C7 -0.500 -0.342 0.702
C8 0.729 0.429 0.500
C9 0.880 1.637 1.189
C10 2.024 2.410 1.050
C11 3.023 1.958 0.205
N12 4.240 2.761 0.050
O13 4.312 3.806 0.680
O14 5.107 2.335 -0.698
C15 2.910 0.769 -0.503
C16 1.761 0.012 -0.351
H17 -3.318 -0.226 -0.879
H18 -3.797 -0.844 -2.490
H19 -2.069 -0.589 -2.116
H20 -1.836 -3.304 0.770
H21 -3.766 -1.980 1.124
H22 -0.035 -2.077 -0.419
H23 -1.253 0.111 1.334
H24 0.088 1.970 1.847
H25 2.151 3.340 1.580
H26 3.711 0.458 -1.155
H27 1.671 -0.912 -0.905

Bonds of each atom but hydrogen, with their lengths:
C1: S2 1.793, H17 1.088, H18 1.088, H19 1.087
S2: C1 1.793, O3 1.493, C4 1.866
O3: S2 1.493
C4: S2 1.866, O5 1.386, C6 1.482, H20 1.097
O5: C4 1.386, H21 0.974
C6: C4 1.482, C7 1.338, H22 1.083
C7: C6 1.338, C8 1.465, H23 1.082
C8: C7 1.465, C9 1.399, C16 1.401
C9: C8 1.399, C10 1.388, H24 1.082
C10: C9 1.388, C11 1.384, H25 1.078
C11: C10 1.384, N12 1.466, C15 1.388
N12: C11 1.466, O13 1.222, O14 1.222
O13: N12 1.222
O14: N12 1.222
C15: C11 1.388, C16 1.384, H26 1.079
C16: C8 1.401, C15 1.384, H27 1.081

Double bonds: S2=O3, C6=C7, N12=O13
Aromatic bonds: C8:C9, C8:C16, C9:C10, C10:C11, C11:C15, C15:C16

C4 [C@H]: H20, O5, C6 anticlockwise seen from S2
C6=C7 E: C4 and C8 on opposite sides

SMILES: C[S@](=O)[C@H](O)/C=C/c1ccc([N+](=O)[O-])cc1


atom x y z
F1 -1.118 0.067 -3.226
C2 -1.659 -0.416 -2.099
F3 -2.840 0.189 -1.942
F4 -1.897 -1.715 -2.305
C5 -0.757 -0.192 -0.919
C6 0.189 -1.158 -0.579
C7 1.045 -0.936 0.485
C8 0.966 0.254 1.216
C9 1.845 0.529 2.354
S10 2.991 -0.447 2.955
C11 0.016 1.214 0.861
C12 -0.847 0.996 -0.205
H13 0.243 -2.078 -1.140
H14 1.780 -1.676 0.769
H15 1.680 1.499 2.820
H16 -0.048 2.135 1.426
H17 -1.586 1.735 -0.473

Bonds of each atom but hydrogen, with their lengths:
F1: C2 1.340
C2: F1 1.340, F3 1.336, F4 1.337, C5 1.502
F3: C2 1.336
F4: C2 1.337
C5: C2 1.502, C6 1.394, C12 1.389
C6: C5 1.394, C7 1.384, H13 1.079
C7: C6 1.384, C8 1.399, H14 1.081
C8: C7 1.399, C9 1.464, C11 1.396
C9: C8 1.464, S10 1.621, H15 1.089
S10: C9 1.621
C11: C8 1.396, C12 1.389, H16 1.082
C12: C5 1.389, C11 1.389, H17 1.079

Double bond: C9=S10
Aromatic bonds: C5:C6, C5:C12, C6:C7, C7:C8, C8:C11, C11:C12

SMILES: FC(F)(F)c1ccc(C=S)cc1


atom x y z
C1 -0.056 -3.861 0.120
C2 0.267 -2.604 0.879
O3 -0.475 -2.158 1.729
C4 1.564 -1.920 0.515
C5 1.736 -0.587 1.207
C6 3.036 0.101 0.826
O7 4.092 -0.410 0.594
O8 2.844 1.441 0.783
C9 1.483 1.757 1.115
C10 0.692 0.473 0.903
O11 0.316 0.326 -0.464
C12 -0.811 1.029 -0.831
C13 -0.694 1.982 -1.834
C14 -1.827 2.664 -2.264
C15 -3.065 2.402 -1.688
C16 -3.169 1.444 -0.683
C17 -2.046 0.749 -0.252
H18 -0.915 -4.353 0.564
H19 -0.279 -3.601 -0.916
H20 0.802 -4.533 0.106
H21 2.396 -2.579 0.774
H22 1.599 -1.798 -0.568
H23 1.757 -0.730 2.290
H24 1.440 2.083 2.154
H25 1.155 2.562 0.462
H26 -0.180 0.404 1.549
H27 0.277 2.168 -2.270
H28 -1.739 3.404 -3.047
H29 -3.943 2.935 -2.021
H30 -4.131 1.226 -0.240
H31 -2.122 -0.016 0.509

Bonds of each atom but hydrogen, with their lengths:
C1: C2 1.503, H18 1.085, H19 1.091, H20 1.090
C2: C1 1.503, O3 1.213, C4 1.511
O3: C2 1.213
C4: C2 1.511, C5 1.512, H21 1.093, H22 1.090
C5: C4 1.512, C6 1.519, C10 1.519, H23 1.093
C6: C5 1.519, O7 1.196, O8 1.354
O7: C6 1.196
O8: C6 1.354, C9 1.436
C9: O8 1.436, C10 1.523, H24 1.090, H25 1.087
C10: C5 1.519, C9 1.523, O11 1.425, H26 1.087
O11: C10 1.425, C12 1.378
C12: O11 1.378, C13 1.388, C17 1.392
C13: C12 1.388, C14 1.391, H27 1.081
C14: C13 1.391, C15 1.390, H28 1.081
C15: C14 1.390, C16 1.392, H29 1.080
C16: C15 1.392, C17 1.389, H30 1.081
C17: C12 1.392, C16 1.389, H31 1.082

Double bonds: C2=O3, C6=O7
Aromatic bonds: C12:C13, C12:C17, C13:C14, C14:C15, C15:C16, C16:C17

SMILES: CC(=O)C[C@H]1C(=O)OC[C@H]1Oc1ccccc1